## Computed vibrations (isolated molecules, harmonic)

### NCc1cnc(Br)c(S(=O)(=O)[C@@H]2C[C@@H](F)O2)n1, C8H9BrFN3O3S

Vibrational wavenumbers, cm⁻¹: 21, 39, 50, 66, 71, 100, 125, 136, 157, 210, 230, 238, 269, 274, 306, 318, 356, 367, 435, 468, 495, 534, 565, 590, 610, 634, 682, 734, 775, 780, 847, 908, 923, 950, 974, 991, 1018, 1042, 1046, 1068, 1100, 1142, 1178, 1181, 1183, 1188, 1196, 1246, 1265, 1279, 1302, 1311, 1346, 1358, 1382, 1404, 1405, 1459, 1480, 1498, 1559, 1593, 1668, 3020, 3076, 3116, 3128, 3145, 3187, 3223, 3519, 3609
Zero-point energy: 479.4 kJ/mol
Entropy at 298.15 K (vibrations below 60 cm^-1 counted as 60): 553.8 J/(mol K)
Rotational constants (GHz): 0.382, 0.271, 0.173

### NCc1cnc(C#C[C@@H]2CCNC2)cn1, C11H14N4

Vibrational wavenumbers, cm⁻¹: 6, 29, 36, 46, 67, 100, 162, 184, 247, 282, 299, 316, 366, 414, 453, 485, 506, 544, 562, 606, 616, 656, 703, 786, 804, 853, 879, 889, 894, 924, 944, 950, 961, 999, 1010, 1046, 1064, 1091, 1104, 1117, 1141, 1148, 1198, 1209, 1221, 1253, 1261, 1293, 1298, 1317, 1318, 1322, 1340, 1365, 1384, 1403, 1408, 1440, 1489, 1502, 1516, 1516, 1533, 1560, 1616, 1671, 2297, 2974, 2976, 3053, 3071, 3082, 3101, 3102, 3111, 3136, 3172, 3186, 3495, 3546, 3579
Zero-point energy: 637.6 kJ/mol
Entropy at 298.15 K (vibrations below 60 cm^-1 counted as 60): 503.1 J/(mol K)
Rotational constants (GHz): 2.481, 0.183, 0.179

### NCc1cnc(/C=N/[C@@H]2NC[C@@H]3CCO[C@@]34CCC[C@H]4O2)o1, C15H22N4O3

Vibrational wavenumbers, cm⁻¹: 20, 30, 44, 61, 68, 86, 97, 109, 140, 163, 199, 218, 226, 238, 257, 291, 308, 315, 349, 362, 396, 410, 434, 444, 468, 526, 577, 598, 625, 651, 666, 702, 711, 717, 747, 756, 803, 818, 841, 856, 868, 881, 888, 898, 905, 923, 927, 955, 977, 982, 993, 1003, 1006, 1015, 1024, 1052, 1068, 1076, 1098, 1108, 1110, 1121, 1135, 1141, 1169, 1171, 1189, 1203, 1214, 1226, 1248, 1250, 1258, 1263, 1291, 1300, 1305, 1307, 1316, 1332, 1343, 1350, 1356, 1366, 1371, 1377, 1385, 1386, 1391, 1400, 1419, 1428, 1466, 1472, 1477, 1485, 1495, 1498, 1512, 1534, 1572, 1630, 1670, 1713, 2970, 2992, 3004, 3017, 3055, 3058, 3062, 3070, 3078, 3078, 3099, 3099, 3103, 3112, 3116, 3117, 3118, 3134, 3270, 3504, 3588, 3589
Zero-point energy: 986.0 kJ/mol
Entropy at 298.15 K (vibrations below 60 cm^-1 counted as 60): 602.8 J/(mol K)
Rotational constants (GHz): 0.588, 0.132, 0.123

### NCc1cnc(/C=N/[C@@H]2NC[C@H]3CCO[C@@]34CCC[C@H]4O2)o1, C15H22N4O3

Vibrational wavenumbers, cm⁻¹: 20, 29, 44, 64, 93, 103, 114, 121, 149, 164, 186, 192, 234, 245, 267, 291, 312, 321, 341, 370, 386, 433, 465, 487, 491, 522, 548, 562, 588, 631, 644, 687, 703, 728, 737, 741, 797, 838, 850, 857, 864, 880, 887, 907, 923, 944, 946, 968, 973, 984, 992, 1001, 1006, 1031, 1040, 1052, 1074, 1077, 1102, 1108, 1120, 1123, 1141, 1143, 1169, 1172, 1187, 1189, 1212, 1225, 1246, 1249, 1250, 1258, 1282, 1287, 1290, 1310, 1328, 1333, 1344, 1347, 1354, 1366, 1371, 1373, 1382, 1385, 1392, 1400, 1422, 1432, 1485, 1487, 1491, 1496, 1504, 1511, 1513, 1537, 1573, 1630, 1670, 1712, 2959, 2970, 3034, 3049, 3051, 3056, 3058, 3062, 3065, 3076, 3093, 3100, 3102, 3112, 3114, 3117, 3123, 3142, 3271, 3502, 3552, 3587
Zero-point energy: 986.9 kJ/mol
Entropy at 298.15 K (vibrations below 60 cm^-1 counted as 60): 595.8 J/(mol K)
Rotational constants (GHz): 0.762, 0.113, 0.108

### NCc1cnc(/N=N/[C@@H]2C[C@@H](F)C[C@@H]2NO)cc1CCO, C13H20FN5O2

Vibrational wavenumbers, cm⁻¹: 23, 33, 39, 55, 65, 70, 85, 112, 128, 135, 160, 197, 214, 224, 252, 260, 271, 273, 289, 333, 344, 371, 383, 424, 431, 450, 474, 503, 517, 549, 588, 638, 646, 678, 724, 756, 771, 780, 815, 822, 861, 864, 882, 888, 918, 932, 949, 952, 955, 969, 997, 1020, 1038, 1046, 1052, 1059, 1062, 1094, 1096, 1132, 1147, 1169, 1176, 1180, 1207, 1236, 1245, 1258, 1264, 1273, 1285, 1298, 1304, 1313, 1323, 1333, 1336, 1352, 1364, 1370, 1378, 1388, 1410, 1411, 1439, 1441, 1465, 1479, 1481, 1510, 1524, 1526, 1532, 1579, 1608, 1652, 1657, 3006, 3020, 3044, 3056, 3058, 3064, 3065, 3069, 3085, 3104, 3124, 3128, 3134, 3154, 3215, 3492, 3498, 3579, 3668, 3864
Zero-point energy: 897.1 kJ/mol
Entropy at 298.15 K (vibrations below 60 cm^-1 counted as 60): 623.7 J/(mol K)
Rotational constants (GHz): 0.631, 0.130, 0.113

### NCc1cnc(/N=N/[C@@H]2C[C@H](F)C[C@@H]2NO)cc1CCO, C13H20FN5O2

Vibrational wavenumbers, cm⁻¹: 14, 29, 32, 57, 63, 69, 89, 96, 121, 132, 148, 152, 210, 224, 238, 244, 247, 269, 297, 317, 345, 365, 374, 393, 412, 440, 460, 482, 490, 531, 575, 597, 618, 645, 689, 758, 768, 773, 793, 813, 855, 869, 883, 900, 919, 931, 954, 958, 977, 987, 998, 1018, 1024, 1037, 1051, 1066, 1070, 1093, 1100, 1137, 1147, 1167, 1171, 1179, 1233, 1235, 1251, 1254, 1260, 1274, 1286, 1291, 1304, 1317, 1320, 1331, 1331, 1350, 1364, 1369, 1375, 1395, 1403, 1408, 1435, 1450, 1470, 1481, 1496, 1504, 1520, 1527, 1536, 1583, 1613, 1641, 1656, 3001, 3010, 3051, 3058, 3062, 3067, 3073, 3095, 3101, 3106, 3126, 3127, 3133, 3153, 3191, 3458, 3497, 3586, 3838, 3858
Zero-point energy: 895.5 kJ/mol
Entropy at 298.15 K (vibrations below 60 cm^-1 counted as 60): 632.3 J/(mol K)
Rotational constants (GHz): 0.510, 0.153, 0.144